Computed deprotonation enthalpies (isolated molecules, 298.15 K, ±1.9 kJ/mol):

COC(=O)CO

{"ion_formed": "COC(=O)C[O-]", "atom": "O", "deprotonation_enthalpy_kj_per_mol": 1548}
{"ion_formed": "COC(=O)[CH-]O", "atom": "C", "deprotonation_enthalpy_kj_per_mol": 1555}

C=NC(=O)CB(O)O

{"ion_formed": "C=NC(=O)[CH-]B(O)O", "atom": "C", "deprotonation_enthalpy_kj_per_mol": 1440}
{"ion_formed": "C=NC(=O)CB([O-])O", "atom": "O", "deprotonation_enthalpy_kj_per_mol": 1452}

COC(=O)C(O)N(C)C

{"ion_formed": "COC(=O)C([O-])N(C)C", "atom": "O", "deprotonation_enthalpy_kj_per_mol": 1515}
{"ion_formed": "COC(=O)[C-](O)N(C)C", "atom": "C", "deprotonation_enthalpy_kj_per_mol": 1570}